**Computed vibrations (isolated molecules, harmonic)**

NC(=O)CCC1CC1, C6H11NO

Harmonic vibrations (cm^-1): 38, 70, 104, 170, 221, 241, 364, 394, 475, 532, 600, 700, 765, 787, 819, 836, 893, 952, 962, 1018, 1050, 1064, 1080, 1084, 1139, 1155, 1205, 1227, 1242, 1270, 1321, 1353, 1421, 1431, 1475, 1480, 1491, 1521, 1628, 1764, 3040, 3044, 3088, 3095, 3141, 3144, 3150, 3230, 3244, 3611, 3755
Zero-point energy: 435.9 kJ/mol
Entropy at 298.15 K (vibrations below 60 cm^-1 counted as 60): 388.3 J/(mol K)
Rotational constants (GHz): 3.601, 1.311, 1.209

NC(=O)CCCCO, C5H11NO2

Harmonic vibrations (cm^-1): 51, 84, 174, 184, 201, 249, 295, 370, 451, 505, 529, 570, 610, 653, 772, 816, 844, 934, 954, 1029, 1078, 1090, 1120, 1131, 1197, 1209, 1274, 1300, 1329, 1382, 1397, 1416, 1432, 1451, 1465, 1483, 1495, 1518, 1630, 1752, 2995, 3018, 3031, 3055, 3074, 3078, 3088, 3103, 3610, 3735, 3752
Zero-point energy: 436.4 kJ/mol
Entropy at 298.15 K (vibrations below 60 cm^-1 counted as 60): 388.4 J/(mol K)
Rotational constants (GHz): 2.911, 1.504, 1.216

NC(=O)CCCCl, C4H8ClNO

Harmonic vibrations (cm^-1): 29, 51, 166, 197, 206, 315, 390, 473, 514, 606, 643, 693, 778, 859, 912, 998, 1034, 1089, 1120, 1180, 1203, 1300, 1302, 1341, 1400, 1432, 1468, 1475, 1501, 1629, 1765, 3051, 3059, 3096, 3102, 3112, 3167, 3611, 3752
Zero-point energy: 323.1 kJ/mol
Entropy at 298.15 K (vibrations below 60 cm^-1 counted as 60): 378.5 J/(mol K)
Rotational constants (GHz): 3.721, 1.174, 1.068